Reaction enthalpies from bond strengths, calculated (isolated molecules, 298.15 K, bond dissociation enthalpies in kcal/mol, from a machine-learned potential, ±0.4 kcal/mol)

NCCC=NO + water, O → NC(O)CC=NO + hydrogen, [H][H]; broken C-H in NCCC=NO 91.6, O-H in water, O 118.6; formed C-O in NC(O)CC=NO 95.0, H-H in hydrogen, [H][H] 104.1; ΔH 210.2 - 199.1 = 11.1 kcal/mol